# Conformers of CS/C=C/N(C)CBr (computed, isolated molecules, atoms numbered as in the SMILES, hydrogens last, machine-learned potential, ±0.1 kcal/mol)

conformer: shape | ΔE (kcal/mol)
1: C1-S2-C3-C4 -123°; C3-C4-N5-C6 -8°; C4-N5-C7-Br8 77° | 0.00
2: C1-S2-C3-C4 120°; C3-C4-N5-C6 -6°; C4-N5-C7-Br8 78° | 0.44
3: C1-S2-C3-C4 120°; C3-C4-N5-C6 -147°; C4-N5-C7-Br8 -75° | 1.12